**Tautomeric equilibria, calculated (gas phase, 298.15 K, from a machine-learned potential, ±2 kJ/mol)**

tautomer A: tautomer B, ΔH (A to B) (kJ/mol), ΔG (A to B) (kJ/mol)
CC(=O)C(O)Cc1ccccc1: CC(O)C(O)=Cc1ccccc1, 37, 38
CC(=O)C(O)Cc1ccccc1: CC(O)=C(O)Cc1ccccc1, 38, 37
CC(=O)C(O)Cc1ccccc1: CC(O)C(=O)Cc1ccccc1, 4, 4
CC(=O)C(O)Cc1ccccc1: C=C(O)C(O)Cc1ccccc1, 51, 51